## Bond dissociation enthalpy by substituent, computed (isolated molecules, 298.15 K, machine-learned potential, ±0.5 kcal/mol)

substituent	molecule	product	bond dissociation enthalpy (kcal/mol)
methylthio	CSc1cccc(OC(C)=O)c1	CSc1c[c]cc(OC(C)=O)c1 + [H]	112.7
benzyl	CC(=O)Oc1cccc(Cc2ccccc2)c1	CC(=O)Oc1c[c]cc(Cc2ccccc2)c1 + [H]	112.8
mercapto	CC(=O)Oc1cccc(S)c1	CC(=O)Oc1c[c]cc(S)c1 + [H]	112.9
hydroxy	CC(=O)Oc1cccc(O)c1	CC(=O)Oc1c[c]cc(O)c1 + [H]	113.1
formyl	CC(=O)Oc1cccc(C=O)c1	CC(=O)Oc1c[c]cc(C=O)c1 + [H]	113.3

substituent	molecule	product	bond dissociation enthalpy (kcal/mol)
chloro	CCC(C)OC(=O)CCl	CCC(C)[O] + O=[C]CCl	100.0
H	CCC(C)OC(C)=O	CCC(C)[O] + C[C]=O	101.2
cyclobutyl	CCC(C)OC(=O)CC1CCC1	CCC(C)[O] + O=[C]CC1CCC1	101.3
isopropyl	CCC(C)OC(=O)CC(C)C	CCC(C)[O] + CC(C)C[C]=O	101.5
acetamido	CCC(C)OC(=O)CNC(C)=O	CCC(C)[O] + CC(=O)NC[C]=O	103.4